## Conformers (computed, gas phase, atoms numbered as in the SMILES, hydrogens last, ±0.4 kJ/mol)

### C[C@@H](Cl)C(=O)c1cnc([P@](C)CC(=O)O)c(O[C@H](C)O)c1

| conformer | shape | relative energy (kJ/mol) |
| --- | --- | --- |
| 1 | C1-C2-C4-O5 -11°; C2-C4-C6-C7 -178°; N8-C9-P10-C11 -20°; C9-P10-C12-C13 44°; P10-C12-C13-O14 80° | 0.00 |
| 2 | C1-C2-C4-O5 105°; C2-C4-C6-C7 6°; N8-C9-P10-C11 119°; C9-P10-C12-C13 -88°; P10-C12-C13-O14 -106°; hydrogen bond O15-H···N8 1.80 Å | 5.55 |
| 3 | C1-C2-C4-O5 110°; C2-C4-C6-C7 175°; N8-C9-P10-C11 -23°; C9-P10-C12-C13 42°; P10-C12-C13-O14 77° | 7.40 |
| 4 | C1-C2-C4-O5 -10°; C2-C4-C6-C7 -5°; N8-C9-P10-C11 160°; C9-P10-C12-C13 57°; P10-C12-C13-O14 -6°; hydrogen bond O20-H···O14 1.93 Å | 17.80 |
| 5 | C1-C2-C4-O5 -99°; C2-C4-C6-C7 8°; N8-C9-P10-C11 111°; C9-P10-C12-C13 178°; P10-C12-C13-O14 -82° | 21.01 |

### CCC(=O)OCC=O

| conformer | shape | relative energy (kJ/mol) |
| --- | --- | --- |
| 1 | C1-C2-C3-O4 0°; C2-C3-O5-C6 174°; C3-O5-C6-C7 -74°; O5-C6-C7-O8 -1° | 0.00 |
| 2 | C1-C2-C3-O4 1°; C2-C3-O5-C6 178°; C3-O5-C6-C7 70°; O5-C6-C7-O8 -178° | 1.36 |
| 3 | C1-C2-C3-O4 -100°; C2-C3-O5-C6 -172°; C3-O5-C6-C7 73°; O5-C6-C7-O8 2° | 2.47 |
| 4 | C1-C2-C3-O4 -100°; C2-C3-O5-C6 178°; C3-O5-C6-C7 -74°; O5-C6-C7-O8 -3° | 4.46 |
| 5 | C1-C2-C3-O4 0°; C2-C3-O5-C6 180°; C3-O5-C6-C7 171°; O5-C6-C7-O8 168° | 4.80 |

### O/N=C/c1ccnc(S)n1

| conformer | shape | relative energy (kJ/mol) |
| --- | --- | --- |
| 1 | H11-O1-N2-C3 180°; N2-C3-C4-C5 1°; N7-C8-S9-H15 0° | 0.00 |
| 2 | H11-O1-N2-C3 -180°; N2-C3-C4-C5 0°; N7-C8-S9-H15 -180° | 0.39 |
| 3 | H11-O1-N2-C3 -180°; N2-C3-C4-C5 -180°; N7-C8-S9-H15 180° | 13.68 |
| 4 | H11-O1-N2-C3 -180°; N2-C3-C4-C5 180°; N7-C8-S9-H15 0° | 14.43 |

### O/N=C\c1ccnc(S)n1

| conformer | shape | relative energy (kJ/mol) |
| --- | --- | --- |
| 1 | H11-O1-N2-C3 0°; N2-C3-C4-C5 179°; N7-C8-S9-H15 0°; hydrogen bond O1-H···N10 1.76 Å | 0.00 |
| 2 | H11-O1-N2-C3 -180°; N2-C3-C4-C5 0°; N7-C8-S9-H15 1° | 1.00 |
| 3 | H11-O1-N2-C3 0°; N2-C3-C4-C5 -179°; N7-C8-S9-H15 180°; hydrogen bond O1-H···N10 1.75 Å | 1.20 |
| 4 | H11-O1-N2-C3 180°; N2-C3-C4-C5 1°; N7-C8-S9-H15 -180° | 1.35 |
| 5 | H11-O1-N2-C3 179°; N2-C3-C4-C5 -169°; N7-C8-S9-H15 180° | 19.42 |

### C[C@H]1CCNC[C@H]1C[C@H](/C=C/N1CCCCCC1)c1cocn1

| conformer | shape | relative energy (kJ/mol) |
| --- | --- | --- |
| 1 | C6-C7-C8-C9 -75°; C7-C8-C9-C10 -68°; C8-C9-C10-C11 -18°; C10-C11-N12-C13 -160°; C8-C9-C19-C20 8°; C1 on C2 equatorial; C8 on C7 axial | 0.00 |
| 2 | C6-C7-C8-C9 -178°; C7-C8-C9-C10 -176°; C8-C9-C10-C11 -121°; C10-C11-N12-C13 -157°; C8-C9-C19-C20 -128°; C1 on C2 axial; C8 on C7 equatorial | 0.43 |
| 3 | C6-C7-C8-C9 -55°; C7-C8-C9-C10 -51°; C8-C9-C10-C11 -84°; C10-C11-N12-C13 5°; C8-C9-C19-C20 -121°; C1 on C2 equatorial; C8 on C7 axial | 1.92 |
| 4 | C6-C7-C8-C9 -177°; C7-C8-C9-C10 -177°; C8-C9-C10-C11 -9°; C10-C11-N12-C13 5°; C8-C9-C19-C20 -126°; C1 on C2 axial; C8 on C7 equatorial | 4.59 |
| 5 | C6-C7-C8-C9 -178°; C7-C8-C9-C10 -176°; C8-C9-C10-C11 -148°; C10-C11-N12-C13 7°; C8-C9-C19-C20 79°; C1 on C2 axial; C8 on C7 equatorial | 8.12 |

### C[C@H]1CCNC[C@H]1C[C@@H](/C=C/N1CCCCCC1)c1cocn1

| conformer | shape | relative energy (kJ/mol) |
| --- | --- | --- |
| 1 | C6-C7-C8-C9 -180°; C7-C8-C9-C10 62°; C8-C9-C10-C11 23°; C10-C11-N12-C13 10°; C8-C9-C19-C20 -114°; C1 on C2 axial; C8 on C7 equatorial | 0.00 |
| 2 | C6-C7-C8-C9 -59°; C7-C8-C9-C10 177°; C8-C9-C10-C11 115°; C10-C11-N12-C13 -166°; C8-C9-C19-C20 128°; C1 on C2 equatorial; C8 on C7 axial | 3.19 |
| 3 | C6-C7-C8-C9 -136°; C7-C8-C9-C10 67°; C8-C9-C10-C11 -122°; C10-C11-N12-C13 -164°; C8-C9-C19-C20 -17°; C1 on C2 equatorial; C8 on C7 axial | 5.11 |
| 4 | C6-C7-C8-C9 -172°; C7-C8-C9-C10 56°; C8-C9-C10-C11 -119°; C10-C11-N12-C13 -7°; C8-C9-C19-C20 116° | 12.65 |
| 5 | C6-C7-C8-C9 -67°; C7-C8-C9-C10 176°; C8-C9-C10-C11 11°; C10-C11-N12-C13 162°; C8-C9-C19-C20 -98° | 19.14 |